# Conformers, computed (isolated molecules, atoms numbered as in the SMILES, hydrogens last, ±0.004 eV)

## OCC[C@@]1(C(F)(F)F)CCC[C@H]2CCCC[C@H]21

{"conformer": "1", "shape": "H18-O1-C2-C3 172°; O1-C2-C3-C4 165°; C2-C3-C4-C5 62°; C3-C4-C5-F6 168°; C3 on C4 equatorial; C5 on C4 axial; C13 on C12 equatorial; C16 on C17 axial; C11 on C12 axial; C4 on C17 equatorial", "delta_e_ev": 0.000}
{"conformer": "2", "shape": "H18-O1-C2-C3 -63°; O1-C2-C3-C4 171°; C2-C3-C4-C5 62°; C3-C4-C5-F6 48°; C3 on C4 equatorial; C5 on C4 axial; C13 on C12 equatorial; C16 on C17 axial; C11 on C12 axial; C4 on C17 equatorial", "delta_e_ev": 0.030}
{"conformer": "3", "shape": "H18-O1-C2-C3 87°; O1-C2-C3-C4 -63°; C2-C3-C4-C5 -44°; C3-C4-C5-F6 -171°; C3 on C4 equatorial; C5 on C4 axial; C13 on C12 equatorial; C16 on C17 axial; C11 on C12 axial; C4 on C17 equatorial", "delta_e_ev": 0.081}
{"conformer": "4", "shape": "H18-O1-C2-C3 176°; O1-C2-C3-C4 -66°; C2-C3-C4-C5 -48°; C3-C4-C5-F6 -48°; C3 on C4 equatorial; C5 on C4 axial; C13 on C12 equatorial; C16 on C17 axial; C11 on C12 axial; C4 on C17 equatorial", "delta_e_ev": 0.092}
{"conformer": "5", "shape": "H18-O1-C2-C3 -61°; O1-C2-C3-C4 -173°; C2-C3-C4-C5 -148°; C3-C4-C5-F6 -55°; C3 on C4 equatorial; C5 on C4 axial; C13 on C12 equatorial; C16 on C17 axial; C11 on C12 axial; C4 on C17 equatorial", "delta_e_ev": 0.109}

## OCC[C@@]1(C(F)F)C[C@@H](C(F)(F)F)CO1

{"conformer": "1", "shape": "H16-O1-C2-C3 50°; O1-C2-C3-C4 -77°; C2-C3-C4-C5 160°; C3-C4-C5-F6 58°; C8-C9-C10-F11 56°; hydrogen bond O1-H···O15 2.01 Å", "delta_e_ev": 0.000}
{"conformer": "2", "shape": "H16-O1-C2-C3 -41°; O1-C2-C3-C4 67°; C2-C3-C4-C5 58°; C3-C4-C5-F6 172°; C8-C9-C10-F11 57°; hydrogen bond O1-H···O15 1.98 Å", "delta_e_ev": 0.009}
{"conformer": "3", "shape": "H16-O1-C2-C3 -64°; O1-C2-C3-C4 -69°; C2-C3-C4-C5 63°; C3-C4-C5-F6 175°; C8-C9-C10-F11 -63°", "delta_e_ev": 0.015}
{"conformer": "4", "shape": "H16-O1-C2-C3 178°; O1-C2-C3-C4 -71°; C2-C3-C4-C5 69°; C3-C4-C5-F6 179°; C8-C9-C10-F11 58°", "delta_e_ev": 0.017}

## OCCC1(/C=N/O)CCCC1

{"conformer": "1", "shape": "H12-O1-C2-C3 -70°; O1-C2-C3-C4 70°; C2-C3-C4-C5 -69°; C3-C4-C5-N6 120°; C5-N6-O7-H18 -179°", "delta_e_ev": 0.000}
{"conformer": "2", "shape": "H12-O1-C2-C3 -180°; O1-C2-C3-C4 178°; C2-C3-C4-C5 -65°; C3-C4-C5-N6 124°; C5-N6-O7-H18 -180°", "delta_e_ev": 0.028}
{"conformer": "3", "shape": "H12-O1-C2-C3 45°; O1-C2-C3-C4 -95°; C2-C3-C4-C5 65°; C3-C4-C5-N6 0°; C5-N6-O7-H18 -180°; hydrogen bond O1-H···N6 1.93 Å", "delta_e_ev": 0.032}
{"conformer": "4", "shape": "H12-O1-C2-C3 -64°; O1-C2-C3-C4 -178°; C2-C3-C4-C5 -65°; C3-C4-C5-N6 124°; C5-N6-O7-H18 -180°", "delta_e_ev": 0.039}
{"conformer": "5", "shape": "H12-O1-C2-C3 -60°; O1-C2-C3-C4 -62°; C2-C3-C4-C5 67°; C3-C4-C5-N6 102°; C5-N6-O7-H18 -179°", "delta_e_ev": 0.067}

## OCCC1(/C=N\O)CCCC1

{"conformer": "1", "shape": "H12-O1-C2-C3 78°; O1-C2-C3-C4 -64°; C2-C3-C4-C5 -50°; C3-C4-C5-N6 91°; C5-N6-O7-H18 179°; hydrogen bond O1-H···O7 1.99 Å", "delta_e_ev": 0.000}
{"conformer": "2", "shape": "H12-O1-C2-C3 176°; O1-C2-C3-C4 -57°; C2-C3-C4-C5 -39°; C3-C4-C5-N6 -57°; C5-N6-O7-H18 -179°", "delta_e_ev": 0.012}
{"conformer": "3", "shape": "H12-O1-C2-C3 61°; O1-C2-C3-C4 177°; C2-C3-C4-C5 54°; C3-C4-C5-N6 60°; C5-N6-O7-H18 179°", "delta_e_ev": 0.037}
{"conformer": "4", "shape": "H12-O1-C2-C3 176°; O1-C2-C3-C4 175°; C2-C3-C4-C5 53°; C3-C4-C5-N6 59°; C5-N6-O7-H18 180°", "delta_e_ev": 0.048}